Deprotonation enthalpies (calculated, isolated molecules, 298.15 K, machine-learned potential, ±1.8 kJ/mol)

CC=NC[N+](=O)[O-]

ion formed: atom, deprotonation enthalpy (kJ/mol)
CC=N[CH-][N+](=O)[O-]: C, 1438.5

CCC=NCC#N

CCC=N[CH-]C#N: C, 1493.2

CCC=NCCN

CCC=NCC[NH-]: N, 1644.0

CCC=NCCO

CCC=NCC[O-]: O, 1564.2

CCC=NC[N+](=O)[O-]

CCC=N[CH-][N+](=O)[O-]: C, 1451.3

CCCC=NCC#N

CCCC=N[CH-]C#N: C, 1491.7

CCCC=NCC(C)=O

CCCC=N[CH-]C(C)=O: C, 1480.3
[CH2-]C(=O)CN=CCCC: C, 1522.8